## Electron affinities of radicals, calculated (isolated molecules, 298.15 K, ±0.02 eV)

{"radical": "[CH2]S(=O)(=O)c1ccccc1Br", "anion": "[CH2-]S(=O)(=O)c1ccccc1Br", "electron_affinity_ev": 2.543}
{"radical": "[CH2]S(=O)(=O)c1ccccc1C(F)(F)F", "anion": "[CH2-]S(=O)(=O)c1ccccc1C(F)(F)F", "electron_affinity_ev": 2.605}